Computed conformers of OC/C=C\c1nnoc1C#CCl (isolated molecules, atoms numbered as in the SMILES, hydrogens last, ±0.004 eV)

conformer	shape	ΔE (eV)
1	H13-O1-C2-C3 -76°; O1-C2-C3-C4 79°; C3-C4-C5-N6 -20°; hydrogen bond O1-H···N6 2.17 Å	0.000
2	H13-O1-C2-C3 -180°; O1-C2-C3-C4 179°; C3-C4-C5-N6 1°	0.032
3	H13-O1-C2-C3 69°; O1-C2-C3-C4 -147°; C3-C4-C5-N6 -11°	0.049
4	H13-O1-C2-C3 62°; O1-C2-C3-C4 -136°; C3-C4-C5-N6 142°	0.068
5	H13-O1-C2-C3 169°; O1-C2-C3-C4 121°; C3-C4-C5-N6 141°	0.123